# Computed conformers (isolated molecules, atoms numbered as in the SMILES, hydrogens last, ±0.1 kcal/mol)

## N#CC/N=C\C=C\CCl

| conformer | shape | relative energy (kcal/mol) |
| --- | --- | --- |
| 1 | C2-C3-N4-C5 -67°; N4-C5-C6-C7 -178°; C6-C7-C8-Cl9 -118° | 0.00 |
| 2 | C2-C3-N4-C5 71°; N4-C5-C6-C7 180°; C6-C7-C8-Cl9 2° | 0.36 |
| 3 | C2-C3-N4-C5 68°; N4-C5-C6-C7 176°; C6-C7-C8-Cl9 -123° | 0.41 |
| 4 | C2-C3-N4-C5 -180°; N4-C5-C6-C7 -180°; C6-C7-C8-Cl9 0° | 0.81 |
| 5 | C2-C3-N4-C5 -179°; N4-C5-C6-C7 -180°; C6-C7-C8-Cl9 -118° | 1.12 |

## N#CCC(=O)O/N=C\N

| conformer | shape | relative energy (kcal/mol) |
| --- | --- | --- |
| 1 | C2-C3-C4-O5 -176°; C3-C4-O6-N7 180°; C4-O6-N7-C8 180°; N7-C8-N9-H13 -171° | 0.00 |
| 2 | C2-C3-C4-O5 0°; C3-C4-O6-N7 -1°; C4-O6-N7-C8 180°; N7-C8-N9-H13 169° | 0.33 |
| 3 | C2-C3-C4-O5 -113°; C3-C4-O6-N7 4°; C4-O6-N7-C8 -170°; N7-C8-N9-H13 167° | 0.41 |
| 4 | C2-C3-C4-O5 -3°; C3-C4-O6-N7 178°; C4-O6-N7-C8 177°; N7-C8-N9-H13 -165° | 2.60 |

## CC(=O)NCOS(C)(=O)=O

| conformer | shape | relative energy (kcal/mol) |
| --- | --- | --- |
| 1 | C1-C2-N4-C5 172°; C2-N4-C5-O6 -89°; N4-C5-O6-S7 -84°; C5-O6-S7-C8 167° | 0.00 |
| 2 | C1-C2-N4-C5 173°; C2-N4-C5-O6 -82°; N4-C5-O6-S7 144°; C5-O6-S7-C8 -87° | 0.03 |
| 3 | C1-C2-N4-C5 164°; C2-N4-C5-O6 -95°; N4-C5-O6-S7 57°; C5-O6-S7-C8 63° | 0.40 |
| 4 | C1-C2-N4-C5 173°; C2-N4-C5-O6 -86°; N4-C5-O6-S7 -168°; C5-O6-S7-C8 -163° | 2.83 |
| 5 | C1-C2-N4-C5 17°; C2-N4-C5-O6 76°; N4-C5-O6-S7 -156°; C5-O6-S7-C8 -178° | 2.93 |

## COC(=O)C[C@](N)(O)c1ccc([N+](=O)[O-])cc1

| conformer | shape | relative energy (kcal/mol) |
| --- | --- | --- |
| 1 | C1-O2-C3-O4 1°; O2-C3-C5-C6 -166°; C3-C5-C6-N7 63°; C5-C6-N7-H23 178°; C5-C6-O8-H25 58°; hydrogen bond O8-H···O4 2.05 Å | 0.00 |
| 2 | C1-O2-C3-O4 -1°; O2-C3-C5-C6 144°; C3-C5-C6-N7 179°; C5-C6-N7-H23 -67°; C5-C6-O8-H25 -43°; hydrogen bond O8-H···O4 1.91 Å | 0.65 |
| 3 | C1-O2-C3-O4 -1°; O2-C3-C5-C6 -131°; C3-C5-C6-N7 57°; C5-C6-N7-H23 69°; C5-C6-O8-H25 46°; hydrogen bond O8-H···O4 1.93 Å | 2.75 |
| 4 | C1-O2-C3-O4 -2°; O2-C3-C5-C6 -54°; C3-C5-C6-N7 -170°; C5-C6-N7-H23 178°; C5-C6-O8-H25 -43° | 3.24 |

## C=C[C@H](F)OC/C=C/OC(F)(F)F

| conformer | shape | relative energy (kcal/mol) |
| --- | --- | --- |
| 1 | C1-C2-C3-F4 -112°; C2-C3-O5-C6 -174°; C3-O5-C6-C7 71°; O5-C6-C7-C8 -118°; C7-C8-O9-C10 -178° | 0.00 |
| 2 | C1-C2-C3-F4 132°; C2-C3-O5-C6 -172°; C3-O5-C6-C7 72°; O5-C6-C7-C8 -119°; C7-C8-O9-C10 -179° | 0.40 |
| 3 | C1-C2-C3-F4 -6°; C2-C3-O5-C6 -171°; C3-O5-C6-C7 73°; O5-C6-C7-C8 -118°; C7-C8-O9-C10 -179° | 0.41 |
| 4 | C1-C2-C3-F4 -115°; C2-C3-O5-C6 -175°; C3-O5-C6-C7 169°; O5-C6-C7-C8 -3°; C7-C8-O9-C10 178° | 0.44 |
| 5 | C1-C2-C3-F4 -118°; C2-C3-O5-C6 -164°; C3-O5-C6-C7 85°; O5-C6-C7-C8 8°; C7-C8-O9-C10 172° | 0.52 |

## C=C[C@H](F)OC/C=C\OC(F)(F)F

| conformer | shape | relative energy (kcal/mol) |
| --- | --- | --- |
| 1 | C1-C2-C3-F4 -114°; C2-C3-O5-C6 -171°; C3-O5-C6-C7 75°; O5-C6-C7-C8 -119°; C7-C8-O9-C10 166° | 0.00 |
| 2 | C1-C2-C3-F4 132°; C2-C3-O5-C6 -170°; C3-O5-C6-C7 76°; O5-C6-C7-C8 -119°; C7-C8-O9-C10 -180° | 0.38 |
| 3 | C1-C2-C3-F4 -114°; C2-C3-O5-C6 -174°; C3-O5-C6-C7 171°; O5-C6-C7-C8 136°; C7-C8-O9-C10 -168° | 0.44 |
| 4 | C1-C2-C3-F4 133°; C2-C3-O5-C6 -172°; C3-O5-C6-C7 179°; O5-C6-C7-C8 -134°; C7-C8-O9-C10 170° | 0.55 |